Calculated heats of reaction (gas phase, 298.15 K, ±0.8 kcal/mol)

{"reaction": "NC(=O)CC=Cc1cccc(C(F)(F)F)c1 + O (water) = NC(=O)CCC(O)c1cccc(C(F)(F)F)c1", "type": "addition of water to the C=C bond", "delta_h_kcal_per_mol": -10.1}
{"reaction": "NC(=O)CC=Cc1cccc(C(N)=O)c1 + [H][H] (hydrogen) = NC(=O)CCCc1cccc(C(N)=O)c1", "type": "hydrogenation of the C=C bond", "delta_h_kcal_per_mol": -28.4}
{"reaction": "NC(=O)CC=Cc1cccc(CO)c1 + O (water) = NC(=O)CCC(O)c1cccc(CO)c1", "type": "addition of water to the C=C bond", "delta_h_kcal_per_mol": -11.3}
{"reaction": "NC(=O)CC=Cc1cccc(N)c1 + BrBr (bromine) = NC(=O)CC(Br)C(Br)c1cccc(N)c1", "type": "addition of bromine to the C=C bond", "delta_h_kcal_per_mol": -25.5}
{"reaction": "NC(=O)CC=Cc1cccc(O)c1 + O[N+](=O)[O-] (nitric acid) = NC(=O)CC=Cc1cc(O)cc([N+](=O)[O-])c1 + O (water)", "type": "nitration of the aromatic ring with nitric acid", "delta_h_kcal_per_mol": -29.7}
{"reaction": "NC(=O)CC=Cc1cccc(S)c1 + O (water) = NC(=O)CCC(O)c1cccc(S)c1", "type": "addition of water to the C=C bond", "delta_h_kcal_per_mol": -9.3}
{"reaction": "NC(=O)CC=Cc1cccc([N+](=O)[O-])c1 + O[N+](=O)[O-] (nitric acid) = NC(=O)CC=Cc1cc([N+](=O)[O-])ccc1[N+](=O)[O-] + O (water)", "type": "nitration of the aromatic ring with nitric acid", "delta_h_kcal_per_mol": -24.7}
{"reaction": "NC(=O)c1cccc(C=CCC=O)c1 + O (water) = NC(=O)c1cccc(CC(O)CC=O)c1", "type": "addition of water to the C=C bond", "delta_h_kcal_per_mol": -9.4}
{"reaction": "NC(=O)c1cccc(C=CCF)c1 + Cl (hydrogen chloride) = NC(=O)c1cccc(CC(Cl)CF)c1", "type": "addition of hydrogen chloride to the C=C bond", "delta_h_kcal_per_mol": -14.1}
{"reaction": "NC(=O)c1cccc(C=CCS)c1 + O[N+](=O)[O-] (nitric acid) = NC(=O)c1cccc(C=CCS)c1[N+](=O)[O-] + O (water)", "type": "nitration of the aromatic ring with nitric acid", "delta_h_kcal_per_mol": -23.7}
{"reaction": "NC(=O)c1cccc(C=CC[N+](=O)[O-])c1 + C (methane) = C=CC[N+](=O)[O-] + Cc1cccc(C(N)=O)c1", "type": "exchange of groups with methane", "delta_h_kcal_per_mol": 7.8}
{"reaction": "NC(=O)c1cccc(C=CCc2ccccc2)c1 + Br (hydrogen bromide) = NC(=O)c1cccc(CC(Br)Cc2ccccc2)c1", "type": "addition of hydrogen bromide to the C=C bond", "delta_h_kcal_per_mol": -16.3}